Electron affinities of radicals, calculated (isolated molecules, 298.15 K, ±1.9 kJ/mol)

radical,anion,electron affinity (kJ/mol)
[C]#CC1(F)CCNC1,[C-]#CC1(F)CCNC1,326
C#CC1(F)CC[N]C1,C#CC1(F)CC[N-]C1,102
CC=CCOS([O])(=O)=O,CC=CCOS(=O)(=O)[O-],460
[C]#Cc1csc(C=C)n1,[C-]#Cc1csc(C=C)n1,315
[S]C=CC1CO1,[S-]C=CC1CO1,231